# Reaction energies (calculated, isolated molecules, 298.15 K, from a machine-learned potential, ±0.6 kcal/mol)

reaction	heat of reaction (kcal/mol)
COC(C)=NCc1ccc(Cl)cc1 + chlorine, ClCl → COC(C)=NCc1ccc(Cl)c(Cl)c1 + hydrogen chloride, Cl	-27.2
COC(C)=NCc1ccc(Cl)cc1 + hydrogen, [H][H] → COC(C)NCc1ccc(Cl)cc1	-13.4
COC(C)=NCc1ccc(Cl)cc1 + chlorine, ClCl → COC(C)=NCc1ccc(Cl)cc1Cl + hydrogen chloride, Cl	-29.4
COC(C)=NCc1ccc(Cl)cc1 + nitric acid, O[N+](=O)[O-] → COC(C)=NCc1ccc(Cl)cc1[N+](=O)[O-] + water, O	-28.1
C=CCC=CC(=O)CN(C)C + water, O → CC(O)CC=CC(=O)CN(C)C	-13.7
C=CCC=CC(=O)CN(C)C + water, O → C=CCC=CC(O)(O)CN(C)C	-5.8
C=CCC=CC(=O)CN(C)C + hydrogen, [H][H] → C=CCC=CC(O)CN(C)C	-14.9
C=CCC=CC(=O)CN(C)C + hydrogen bromide, Br → C=CCC(Br)CC(=O)CN(C)C	-16.2
FC(F)C1CCN1 + chlorine, ClCl → FC(F)C1(Cl)CCN1 + hydrogen chloride, Cl	-32.0
FC(F)C1CCN1 + chlorine, ClCl → FC(F)C1CC(Cl)N1 + hydrogen chloride, Cl	-34.2
FC(F)C1CCN1 + methane, C → CC1CCN1 + FCF	8.5
CC(=O)CCC(O)(O)O + chlorine, ClCl → CC(=O)C(Cl)CC(O)(O)O + hydrogen chloride, Cl	-26.8
CC(=O)CCC(O)(O)O + water, O → CC(O)(O)CCC(O)(O)O	-5.5
CC(=O)CCC(O)(O)O + methanol, CO → COC(C)(O)CCC(O)(O)O	-8.1
CC(=O)CCC(O)(O)O + methylamine, CN → CN=C(C)CCC(O)(O)O + water, O	-2.0